Dissociation curves, calculated (gas phase, molecules kept rigid in the shapes that they have in contact, zero with the same shapes far apart, ±0.1 kcal/mol):

O=CF and O, C···O:

| distance (Å) | energy (kcal/mol) |
| --- | --- |
| 2.54 | -1.2 |
| 2.74 | -4.3 |
| 2.94 | -5.0 |
| 3.14 | -4.7 |
| 3.34 | -4.0 |
| 3.64 | -3.0 |
| 3.94 | -2.3 |
| 4.44 | -1.4 |
| 4.94 | -0.9 |
| 5.94 | -0.5 |
| 6.94 | -0.3 |
| 8.94 | -0.1 |

C=CN(C)CN and CNC(C)=O, H···O:

| distance (Å) | energy (kcal/mol) |
| --- | --- |
| 1.70 | -3.1 |
| 1.90 | -5.4 |
| 2.10 | -5.9 |
| 2.30 | -5.6 |
| 2.50 | -5.0 |
| 2.80 | -4.1 |
| 3.10 | -3.2 |
| 3.60 | -2.1 |
| 4.10 | -1.4 |
| 5.10 | -0.7 |
| 6.10 | -0.4 |
| 8.10 | -0.2 |

[SH-] and COC, S···H:

| distance (Å) | energy (kcal/mol) |
| --- | --- |
| 2.36 | -6.2 |
| 2.56 | -7.5 |
| 2.76 | -7.8 |
| 2.96 | -7.6 |
| 3.16 | -7.1 |
| 3.46 | -6.2 |
| 3.76 | -5.3 |
| 4.26 | -4.1 |
| 4.76 | -3.1 |
| 5.76 | -2.1 |
| 6.76 | -1.4 |
| 8.76 | -0.8 |

ON1CC1 and FC(F)F, N···C:

| distance (Å) | energy (kcal/mol) |
| --- | --- |
| 2.82 | -1.3 |
| 3.02 | -4.3 |
| 3.22 | -4.9 |
| 3.42 | -4.6 |
| 3.62 | -3.9 |
| 3.92 | -2.9 |
| 4.22 | -2.1 |
| 4.72 | -1.3 |
| 5.22 | -0.8 |
| 6.22 | -0.3 |
| 7.22 | -0.2 |
| 9.22 | -0.1 |

O=C(O)C[SiH3] and FC(F)F, Si···F:

| distance (Å) | energy (kcal/mol) |
| --- | --- |
| 3.23 | -3.4 |
| 3.43 | -4.8 |
| 3.63 | -5.1 |
| 3.83 | -4.9 |
| 4.03 | -4.5 |
| 4.33 | -3.6 |
| 4.63 | -2.8 |
| 5.13 | -1.9 |
| 5.63 | -1.3 |
| 6.63 | -0.6 |
| 7.63 | -0.3 |
| 9.63 | -0.1 |

C=C(C)C=O and CN(C)C, C···N:

| distance (Å) | energy (kcal/mol) |
| --- | --- |
| 3.14 | -1.8 |
| 3.34 | -3.5 |
| 3.54 | -3.9 |
| 3.74 | -3.7 |
| 3.94 | -3.2 |
| 4.24 | -2.5 |
| 4.54 | -1.8 |
| 5.04 | -1.0 |
| 5.54 | -0.6 |
| 6.54 | -0.2 |
| 7.54 | -0.1 |
| 9.54 | 0.0 |